Reaction energies, computed (gas phase, 298.15 K, ±0.6 kcal/mol)

reaction: heat of reaction (kcal/mol) | ΔG (kcal/mol)
C=Cc1csc(C=C)n1 + methane (C) -> ethylene (C=C) + C=Cc1csc(C)n1: 6.7 | 5.3
C=Cc1csc(C=O)n1 + nitric acid (O[N+](=O)[O-]) -> C=Cc1nc(C=O)sc1[N+](=O)[O-] + water (O): -22.0 | -20.7
C=Cc1csc(CN)n1 + hydrogen bromide (Br) -> NCc1nc(CCBr)cs1: -14.9 | -4.1
C=Cc1csc(CO)n1 + hydrogen bromide (Br) -> CC(Br)c1csc(CO)n1: -15.3 | -4.6
C=Cc1csc(Cc2ccccc2)n1 + hydrogen chloride (Cl) -> CC(Cl)c1csc(Cc2ccccc2)n1: -13.1 | -2.4
C=Cc1csc(F)n1 + 1,3-butadiene (C=CC=C) -> Fc1nc(C2CC=CCC2)cs1: -37.6 | -23.2